One bond to hydrogen stretched or pressed: computed positions (pm) and forces (nN, ±0.014); atoms in the order of the SMILES, hydrogens last

molecule	bond	relaxed length (pm)	length (pm)	force on H, away from its neighbour (nN)	energy above the relaxed shape (zJ)
Fc1ccc([C@@H]2C[C@@H]2C2CCC2)cc1	C3–H15	108.0	118.8	-4.518	27
CC#C[C@@](N)(O)CC(C)=O	C1–H12	108.9	119.7	-4.238	25

# Fc1ccc([C@@H]2C[C@@H]2C2CCC2)cc1

F1: at (282.9, -41.0, -397.8); force (0.011, -0.025, 0.001)
C2: at (244.1, -27.6, -269.8); force (-0.012, 0.177, -0.192)
C3: at (194.2, 94.5, -227.7); force (-0.266, 3.196, -2.672)
C4: at (153.8, 107.3, -95.4); force (-0.029, 0.103, -0.054)
C5: at (162.8, 0.2, -6.1); force (0.027, -0.035, -0.025)
C6: at (119.4, 18.3, 135.4); force (-0.054, -0.034, -0.032)
C7: at (59.8, -95.3, 213.8); force (0.010, 0.003, -0.016)
C8: at (-27.7, 19.4, 171.1); force (0.029, -0.006, -0.011)
C9: at (-131.6, -1.8, 65.8); force (-0.021, 0.037, -0.020)
C10: at (-194.5, 121.4, -3.7); force (0.010, -0.043, 0.003)
C11: at (-329.4, 46.2, -4.1); force (-0.007, -0.015, -0.057)
C12: at (-274.2, -43.3, 109.0); force (-0.014, 0.002, 0.031)
C13: at (214.3, -120.6, -52.5); force (0.004, 0.023, -0.028)
C14: at (255.2, -135.7, -184.8); force (-0.020, 0.007, 0.073)
H15: at (186.6, 184.8, -304.5); force (0.300, -3.459, 2.892)
H16: at (113.8, 201.7, -60.9); force (-0.008, 0.021, 0.019)
H17: at (180.5, 87.1, 192.2); force (0.027, 0.025, 0.027)
H18: at (44.7, -188.9, 161.7); force (0.000, 0.013, 0.012)
H19: at (86.3, -104.9, 317.9); force (0.000, -0.005, 0.013)
H20: at (-56.1, 89.4, 248.9); force (-0.007, 0.007, 0.002)
H21: at (-94.6, -71.3, -10.0); force (0.007, -0.003, -0.005)
H22: at (-152.6, 153.2, -98.9); force (0.000, 0.000, -0.002)
H23: at (-197.2, 206.3, 64.8); force (-0.002, 0.009, 0.005)
H24: at (-342.3, -10.4, -96.4); force (0.000, 0.024, 0.043)
H25: at (-419.8, 103.3, 15.5); force (0.008, -0.007, 0.001)
H26: at (-299.1, -149.2, 108.2); force (-0.002, -0.001, 0.000)
H27: at (-298.1, -1.8, 207.0); force (0.010, -0.002, -0.007)
H28: at (223.2, -204.2, 15.5); force (-0.004, -0.015, 0.008)
H29: at (295.1, -229.0, -221.5); force (0.003, 0.001, -0.011)

# CC#C[C@@](N)(O)CC(C)=O

C1: at (-338.5, -93.7, -7.1); force (-2.011, 1.795, -2.649)
C2: at (-214.9, -20.0, 16.9); force (-0.122, 0.017, -0.104)
C3: at (-113.2, 41.2, 38.2); force (-0.008, 0.001, 0.001)
C4: at (13.5, 112.3, 65.0); force (-0.005, -0.010, -0.020)
N5: at (-5.4, 252.6, 38.4); force (-0.029, -0.017, 0.028)
O6: at (53.3, 94.8, 200.1); force (-0.013, 0.003, 0.013)
C7: at (122.9, 60.5, -28.8); force (0.020, 0.024, -0.001)
C8: at (157.5, -85.6, -10.0); force (-0.032, -0.009, 0.026)
C9: at (221.6, -154.2, -127.2); force (0.002, -0.028, -0.031)
O10: at (135.6, -144.6, 94.0); force (0.018, 0.012, -0.019)
H11: at (-317.0, -194.9, -40.8); force (-0.078, 0.066, -0.123)
H12: at (-404.5, -39.3, -90.9); force (2.326, -1.941, 2.964)
H13: at (-397.6, -100.0, 84.0); force (-0.099, 0.079, -0.093)
H14: at (75.5, 302.4, 73.6); force (0.002, 0.008, -0.001)
H15: at (-85.7, 285.4, 90.7); force (0.029, -0.004, -0.015)
H16: at (74.4, 0.8, 209.8); force (-0.003, 0.007, -0.003)
H17: at (94.0, 78.9, -132.2); force (0.004, -0.008, 0.022)
H18: at (214.1, 118.2, -9.7); force (-0.010, -0.007, -0.016)
H19: at (303.7, -93.9, -166.2); force (-0.004, -0.003, 0.008)
H20: at (147.9, -163.6, -207.0); force (0.002, 0.007, 0.012)
H21: at (257.0, -252.6, -98.2); force (0.010, 0.015, 0.000)